Computed isomers (isolated molecules, 298.15 K)

**C17H19N5OSi (±1 kcal/mol)**

| isomer | relative enthalpy (kcal/mol) |
| --- | --- |
| C[Si](C)(C)c1cc(/C=N/c2cccc(NO)c2)c2ncnnc2c1 | 28.4 |
| C[Si](C)(C/C=N/c1ccccc1)c1cc[nH]c1/C=N/c1ncno1 | 0.0 |

**C15H19ClN4O2S2 (±0.3 kcal/mol)**

| isomer | relative enthalpy (kcal/mol) |
| --- | --- |
| C=C/C(=N/c1ccc(S(N)(=O)=O)c(SCCl)n1)[C@]12CCCC[C@@H]1N2 | 45.8 |
| C=C/C(=N\c1ccc(S(N)(=O)=O)c(SCCl)n1)[C@]12CCCC[C@@H]1N2 | 39.9 |
| C=C/C(=N/c1ccc(S(N)(=O)=O)c(SCCl)n1)[C@]12CCCC[C@H]1N2 | 0.8 |
| C=C/C(=N\c1ccc(S(N)(=O)=O)c(SCCl)n1)[C@]12CCCC[C@H]1N2 | 0.0 |